**Computed enthalpies of isomers (gas phase, 298.15 K, ±1.6 kJ/mol)**

C16H23N5O2:

isomer: ΔH relative to the lowest isomer listed (kJ/mol)
C[C@@](C#N)(c1cnn[nH]1)[C@@]1(OC(=O)C2CCCCC2)CCNC1: 0.0
C[C@@](C#N)(c1cnn[nH]1)[C@]1(OC(=O)C2CCCCC2)CCNC1: 16.3

C6H12N2O2:

CCNC(=O)NCC(C)=O: 0.0
C=CO[C@@]1(O)C[C@H](N)[C@@H]1N: 198.8